Conformers of CC(=O)N/C=C\C=C\Cc1ccccc1 (computed, isolated molecules, atoms numbered as in the SMILES, hydrogens last, ±0.1 kcal/mol)

conformer	shape	ΔE (kcal/mol)
1	C1-C2-N4-C5 -179°; C2-N4-C5-C6 179°; C5-C6-C7-C8 -178°; C7-C8-C9-C10 -119°; C8-C9-C10-C11 -126°	0.00
2	C1-C2-N4-C5 178°; C2-N4-C5-C6 -178°; C5-C6-C7-C8 -180°; C7-C8-C9-C10 119°; C8-C9-C10-C11 -55°	0.03
3	C1-C2-N4-C5 177°; C2-N4-C5-C6 -180°; C5-C6-C7-C8 177°; C7-C8-C9-C10 -123°; C8-C9-C10-C11 53°	0.05
4	C1-C2-N4-C5 175°; C2-N4-C5-C6 -179°; C5-C6-C7-C8 -48°; C7-C8-C9-C10 -112°; C8-C9-C10-C11 74°	0.35
5	C1-C2-N4-C5 0°; C2-N4-C5-C6 -179°; C5-C6-C7-C8 179°; C7-C8-C9-C10 -1°; C8-C9-C10-C11 -88°	0.60